# Enthalpies of homolysis, computed (gas phase, 298.15 K, from a machine-learned potential, ±0.6 kcal/mol)

## CCc1cccc2cc(C(C)(C)C)[nH]c12

bond,radicals formed,enthalpy of homolysis (kcal/mol)
C-H,CCc1cccc2[c]c(C(C)(C)C)[nH]c12 + [H],119.2
C-H,CCc1cc[c]c2cc(C(C)(C)C)[nH]c12 + [H],113.1
C-H,CCc1[c]ccc2cc(C(C)(C)C)[nH]c12 + [H],112.8
C-H,CCc1c[c]cc2cc(C(C)(C)C)[nH]c12 + [H],112.8
C-C,CCc1cccc2c[c][nH]c12 + C[C](C)C,107.7
C-C,[CH2]C + CC(C)(C)c1cc2ccc[c]c2[nH]1,103.3
C-H,[CH2]C(C)(C)c1cc2cccc(CC)c2[nH]1 + [H],101.9
C-H,[CH2]Cc1cccc2cc(C(C)(C)C)[nH]c12 + [H],100.7
N-H,CCc1cccc2c1[N]C(C(C)(C)C)=C2 + [H],89.9
C-H,C[CH]c1cccc2cc(C(C)(C)C)[nH]c12 + [H],86.8
C-C,[CH3] + [CH2]c1cccc2cc(C(C)(C)C)[nH]c12,76.5
C-C,CCc1cccc2cc([C](C)C)[nH]c12 + [CH3],73.8

## O=C1CC(c2ccccc2)CCN1F

bond,radicals formed,enthalpy of homolysis (kcal/mol)
C-H,O=C1CC(c2cc[c]cc2)CCN1F + [H],113.2
C-H,O=C1CC(c2c[c]ccc2)CCN1F + [H],112.7
C-H,O=C1CC(c2[c]cccc2)CCN1F + [H],112.0
C-C,O=C1C[CH]CCN1F + [c]1ccccc1,101.7
C-H,O=C1CC(c2ccccc2)[CH]CN1F + [H],100.6
C-H,O=C1CC(c2ccccc2)C[CH]N1F + [H],94.6
C-H,O=C1[CH]C(c2ccccc2)CCN1F + [H],94.6
C-H,O=C1C[C](c2ccccc2)CCN1F + [H],88.6
F-N,O=C1CC(c2ccccc2)CC[N]1 + [F],71.7

## CSC1CC(C(N)=O)CO1

bond,radicals formed,enthalpy of homolysis (kcal/mol)
N-H,CSC1CC(C([NH])=O)CO1 + [H],112.9
C-N,CSC1CC([C]=O)CO1 + [NH2],99.8
C-H,CSC1[CH]C(C(N)=O)CO1 + [H],97.8
C-H,CSC1CC(C(N)=O)[CH]O1 + [H],96.5
C-H,[CH2]SC1CC(C(N)=O)CO1 + [H],94.9
C-H,CSC1C[C](C(N)=O)CO1 + [H],93.0
C-H,CS[C]1CC(C(N)=O)CO1 + [H],91.9
C-C,CSC1C[CH]CO1 + N[C]=O,86.0
C-S,[CH3] + NC(=O)C1COC([S])C1,76.3
C-S,C[S] + NC(=O)C1C[CH]OC1,71.0

## COC(=O)C(O)C(=O)OCC(F)(F)F

bond,radicals formed,enthalpy of homolysis (kcal/mol)
C-F,COC(=O)C(O)C(=O)OC[C](F)F + [F],127.5
O-H,COC(=O)C([O])C(=O)OCC(F)(F)F + [H],111.6
C-O,C[O] + O=[C]C(O)C(=O)OCC(F)(F)F,101.1
C-H,COC(=O)C(O)C(=O)O[CH]C(F)(F)F + [H],100.8
C-H,[CH2]OC(=O)C(O)C(=O)OCC(F)(F)F + [H],100.6
C-O,COC(=O)C(O)[C]=O + [O]CC(F)(F)F,99.1
C-C,[CH2]OC(=O)C(O)C(=O)OC + F[C](F)F,96.6
C-O,[CH3] + [O]C(=O)C(O)C(=O)OCC(F)(F)F,90.6
C-O,COC(=O)[CH]C(=O)OCC(F)(F)F + [OH],89.8
C-O,COC(=O)C(O)C([O])=O + [CH2]C(F)(F)F,88.9
C-H,COC(=O)[C](O)C(=O)OCC(F)(F)F + [H],82.5
C-C,COC(=O)[CH]O + O=[C]OCC(F)(F)F,75.6
C-C,CO[C]=O + O=C([CH]O)OCC(F)(F)F,74.3